Computed isomers (isolated molecules, 298.15 K, from a machine-learned potential, ±1.7 kJ/mol):

C7H13NO3S:

{"isomer": "CS(=O)(=O)[C@@H]1C[C@@H](N)CCC1=O", "enthalpy_above_the_lowest_of_these_kj_per_mol": 0.0}
{"isomer": "CS(=O)(=O)[C@@H]1CC[C@@H](CN)C1=O", "enthalpy_above_the_lowest_of_these_kj_per_mol": 12.2}
{"isomer": "C[S@@](=O)N[C@H](C(=O)O)C1CCC1", "enthalpy_above_the_lowest_of_these_kj_per_mol": 77.1}

C10H12F3NO3:

{"isomer": "C#CCO[C@]1(C(F)F)CC[C@](F)([N+](=O)[O-])CC1", "enthalpy_above_the_lowest_of_these_kj_per_mol": 0.0}
{"isomer": "C#CCO[C@]1(C(F)F)CC[C@@](F)([N+](=O)[O-])CC1", "enthalpy_above_the_lowest_of_these_kj_per_mol": 4.0}